Conformers (computed, isolated molecules, atoms numbered as in the SMILES, hydrogens last, machine-learned potential, ±0.004 eV):

CC(=O)Nc1ccccc1NC(=O)c1ccccc1S(C)(=O)=O

conformer: shape, ΔE (eV)
1: C1-C2-N4-C5 177°; C2-N4-C5-C6 136°; C9-C10-N11-C12 66°; C10-N11-C12-O13 -11°; N11-C12-C14-C15 70°; hydrogen bond N11-H···O3 1.83 Å, 0.000
2: C1-C2-N4-C5 -176°; C2-N4-C5-C6 26°; C9-C10-N11-C12 67°; C10-N11-C12-O13 -7°; N11-C12-C14-C15 73°; hydrogen bond N4-H···O22 1.99 Å, 0.027
3: C1-C2-N4-C5 -168°; C2-N4-C5-C6 98°; C9-C10-N11-C12 -12°; C10-N11-C12-O13 -4°; N11-C12-C14-C15 -136°; hydrogen bond N11-H···O23 1.96 Å, 0.118
4: C1-C2-N4-C5 -18°; C2-N4-C5-C6 -86°; C9-C10-N11-C12 18°; C10-N11-C12-O13 -6°; N11-C12-C14-C15 68°, 0.167
5: C1-C2-N4-C5 9°; C2-N4-C5-C6 93°; C9-C10-N11-C12 -6°; C10-N11-C12-O13 -6°; N11-C12-C14-C15 64°, 0.226

CC(=O)Nc1ccccc1N[C@@H]1CN[C@H]2CCCC[C@@H]2C1

1: C1-C2-N4-C5 -177°; C2-N4-C5-C6 130°; C9-C10-N11-C12 -5°; C10-N11-C12-C13 -159°; N11 on C12 equatorial; C16 on C15 equatorial; C19 on C20 equatorial; N14 on C15 equatorial; C21 on C20 equatorial; hydrogen bond N11-H···O3 1.88 Å, 0.000
2: C1-C2-N4-C5 175°; C2-N4-C5-C6 10°; C9-C10-N11-C12 -72°; C10-N11-C12-C13 -71°; N11 on C12 equatorial; C16 on C15 equatorial; C19 on C20 equatorial; N14 on C15 equatorial; C21 on C20 equatorial, 0.026
3: C1-C2-N4-C5 -175°; C2-N4-C5-C6 10°; C9-C10-N11-C12 16°; C10-N11-C12-C13 -171°; N11 on C12 equatorial; C16 on C15 equatorial; C19 on C20 equatorial; N14 on C15 equatorial; C21 on C20 equatorial, 0.055
4: C1-C2-N4-C5 -175°; C2-N4-C5-C6 130°; C9-C10-N11-C12 -10°; C10-N11-C12-C13 72°; N11 on C12 equatorial; C16 on C15 equatorial; C19 on C20 equatorial; N14 on C15 equatorial; C21 on C20 equatorial; hydrogen bond N11-H···O3 1.88 Å, 0.173
5: C1-C2-N4-C5 180°; C2-N4-C5-C6 9°; C9-C10-N11-C12 100°; C10-N11-C12-C13 -77°; N11 on C12 equatorial; C16 on C15 equatorial; C19 on C20 equatorial; N14 on C15 equatorial; C21 on C20 equatorial, 0.212

CC(=O)Nc1ccccc1N[C@@H]1CN[C@H]2CCCC[C@H]2C1

1: C1-C2-N4-C5 8°; C2-N4-C5-C6 96°; C9-C10-N11-C12 25°; C10-N11-C12-C13 -172°; N11 on C12 equatorial; C16 on C15 equatorial; C19 on C20 axial; N14 on C15 axial; C21 on C20 equatorial, 0.000
2: C1-C2-N4-C5 -179°; C2-N4-C5-C6 19°; C9-C10-N11-C12 3°; C10-N11-C12-C13 -163°; N11 on C12 equatorial; C16 on C15 equatorial; C19 on C20 axial; N14 on C15 axial; C21 on C20 equatorial, 0.043
3: C1-C2-N4-C5 1°; C2-N4-C5-C6 59°; C9-C10-N11-C12 87°; C10-N11-C12-C13 -78°; N11 on C12 equatorial; C16 on C15 equatorial; C19 on C20 axial; N14 on C15 axial; C21 on C20 equatorial, 0.224
4: C1-C2-N4-C5 -173°; C2-N4-C5-C6 18°; C9-C10-N11-C12 0°; C10-N11-C12-C13 -161°, 0.320
5: C1-C2-N4-C5 177°; C2-N4-C5-C6 -24°; C9-C10-N11-C12 7°; C10-N11-C12-C13 -164°, 0.358

CC(=O)Nc1ccccc1NC[C@@H]1CCCCS1

1: C1-C2-N4-C5 173°; C2-N4-C5-C6 -6°; C9-C10-N11-C12 92°; C10-N11-C12-C13 -174°; N11-C12-C13-C14 -174°; C12 on C13 axial, 0.000
2: C1-C2-N4-C5 -174°; C2-N4-C5-C6 131°; C9-C10-N11-C12 -6°; C10-N11-C12-C13 -179°; N11-C12-C13-C14 -55°; C12 on C13 axial; hydrogen bond N11-H···O3 1.87 Å, 0.002
3: C1-C2-N4-C5 177°; C2-N4-C5-C6 -128°; C9-C10-N11-C12 4°; C10-N11-C12-C13 -174°; N11-C12-C13-C14 60°; C12 on C13 equatorial; hydrogen bond N11-H···O3 1.94 Å, 0.014
4: C1-C2-N4-C5 173°; C2-N4-C5-C6 -22°; C9-C10-N11-C12 9°; C10-N11-C12-C13 72°; N11-C12-C13-C14 -170°; C12 on C13 axial, 0.039
5: C1-C2-N4-C5 -174°; C2-N4-C5-C6 131°; C9-C10-N11-C12 -15°; C10-N11-C12-C13 -96°; N11-C12-C13-C14 -167°; C12 on C13 axial; hydrogen bond N11-H···O3 1.87 Å, 0.137

CC(=O)Nc1ccccc1OC[C@@]1(S)CSCc2ccccc21

1: C1-C2-N4-C5 179°; C2-N4-C5-C6 2°; C9-C10-O11-C12 -84°; C10-O11-C12-C13 173°; O11-C12-C13-S14 -68°, 0.000
2: C1-C2-N4-C5 -176°; C2-N4-C5-C6 5°; C9-C10-O11-C12 14°; C10-O11-C12-C13 175°; O11-C12-C13-S14 67°, 0.091
3: C1-C2-N4-C5 -180°; C2-N4-C5-C6 6°; C9-C10-O11-C12 48°; C10-O11-C12-C13 157°; O11-C12-C13-S14 -60°, 0.138
4: C1-C2-N4-C5 -177°; C2-N4-C5-C6 -8°; C9-C10-O11-C12 95°; C10-O11-C12-C13 172°; O11-C12-C13-S14 -61°, 0.138
5: C1-C2-N4-C5 -176°; C2-N4-C5-C6 0°; C9-C10-O11-C12 -90°; C10-O11-C12-C13 171°; O11-C12-C13-S14 -69°, 0.141

CC(=O)Nc1ccccc1Oc1c[nH]nn1

1: C1-C2-N4-C5 176°; C2-N4-C5-C6 11°; C9-C10-O11-C12 -90°; C10-O11-C12-C13 8°, 0.000
2: C1-C2-N4-C5 -177°; C2-N4-C5-C6 1°; C9-C10-O11-C12 19°; C10-O11-C12-C13 -115°, 0.024
3: C1-C2-N4-C5 -180°; C2-N4-C5-C6 4°; C9-C10-O11-C12 18°; C10-O11-C12-C13 -119°, 0.024
4: C1-C2-N4-C5 -177°; C2-N4-C5-C6 -121°; C9-C10-O11-C12 45°; C10-O11-C12-C13 89°, 0.074
5: C1-C2-N4-C5 4°; C2-N4-C5-C6 -48°; C9-C10-O11-C12 18°; C10-O11-C12-C13 -129°, 0.178